# Calculated electron affinities of radicals (isolated molecules, 298.15 K, from a machine-learned potential, ±2 kJ/mol)

radical	anion	electron affinity (kJ/mol)
NC(=O)c1cocc1[S]	NC(=O)c1cocc1[S-]	267